## Conformers of CN(C)c1cccc2cc(O)[nH]c12 (calculated, gas phase, atoms numbered as in the SMILES, hydrogens last, ±0.4 kJ/mol)

| conformer | shape | energy above the lowest (kJ/mol) |
| --- | --- | --- |
| 1 | C1-N2-C4-C5 -109°; C9-C10-O11-H24 -4° | 0.0 |
| 2 | C1-N2-C4-C5 110°; C9-C10-O11-H24 -137° | 9.9 |
| 3 | C1-N2-C4-C5 -115°; C9-C10-O11-H24 0° | 16.7 |